**Conformers, calculated (isolated molecules, atoms numbered as in the SMILES, hydrogens last, ±0.004 eV)**

CC(C)(C)[C@H]1C[C@@H](C2CC2)CCC1=O:

| conformer | shape | relative energy (eV) |
| --- | --- | --- |
| 1 | C1-C2-C5-C6 177°; C6-C7-C8-C9 -83° | 0.000 |
| 2 | C1-C2-C5-C6 60°; C6-C7-C8-C9 45° | 0.075 |
| 3 | C1-C2-C5-C6 60°; C6-C7-C8-C9 77° | 0.075 |
| 4 | C1-C2-C5-C6 -73°; C6-C7-C8-C9 -83° | 0.117 |
| 5 | C1-C2-C5-C6 -73°; C6-C7-C8-C9 152° | 0.175 |

CC(C)(C)[C@H]1C[C@H](CN)CCC1=O:

| conformer | shape | relative energy (eV) |
| --- | --- | --- |
| 1 | C1-C2-C5-C6 60°; C6-C7-C8-N9 57°; C7-C8-N9-H29 -176° | 0.000 |
| 2 | C1-C2-C5-C6 178°; C6-C7-C8-N9 172°; C7-C8-N9-H29 -68° | 0.001 |
| 3 | C1-C2-C5-C6 -171°; C6-C7-C8-N9 64°; C7-C8-N9-H29 72° | 0.058 |
| 4 | C1-C2-C5-C6 72°; C6-C7-C8-N9 173°; C7-C8-N9-H29 171° | 0.061 |
| 5 | C1-C2-C5-C6 -66°; C6-C7-C8-N9 171°; C7-C8-N9-H29 171° | 0.074 |